# Acidities (calculated, isolated molecules, 298.15 K, machine-learned potential, ±2 kJ/mol)

## C#Cc1nncs1

{"ion_formed": "[C-]#Cc1nncs1", "atom": "C", "deprotonation_enthalpy_kj_per_mol": 1495.8}

## C#Cc1nnncc1[N+](=O)[O-]

{"ion_formed": "[C-]#Cc1nnncc1[N+](=O)[O-]", "atom": "C", "deprotonation_enthalpy_kj_per_mol": 1449.1}

## C#Cc1nnnn1CO

{"ion_formed": "[C-]#Cc1nnnn1CO", "atom": "C", "deprotonation_enthalpy_kj_per_mol": 1444.9}

## C#Cc1nnno1

{"ion_formed": "[C-]#Cc1nnno1", "atom": "C", "deprotonation_enthalpy_kj_per_mol": 1454.1}

## C#Cc1nnsc1F

{"ion_formed": "[C-]#Cc1nnsc1F", "atom": "C", "deprotonation_enthalpy_kj_per_mol": 1510.2}

## C#Cc1nnsc1NN

{"ion_formed": "C#Cc1nnsc1[N-]N", "atom": "N", "deprotonation_enthalpy_kj_per_mol": 1402.3}
{"ion_formed": "C#Cc1nnsc1N[NH-]", "atom": "N", "deprotonation_enthalpy_kj_per_mol": 1490.1}
{"ion_formed": "[C-]#Cc1nnsc1NN", "atom": "C", "deprotonation_enthalpy_kj_per_mol": 1512.5}